## Isomers, computed (isolated molecules, 298.15 K)

### C16H21ClN4O3 (±0.3 kcal/mol)

isomer: relative enthalpy (kcal/mol)
- CN[C@@]1(Oc2ccc3ncnnc3c2O)CCCC[C@]1(Cl)CCO: 1.8
- CN[C@@]1(Oc2ccc3ncnnc3c2O)CCCC[C@@]1(Cl)CCO: 0.0

### C16H21N (±0.3 kcal/mol)

- C=C[C@H](C[C@H](C=C)C(=C)C)c1ccc(N)cc1: 0.0
- C=C[C@@H](C[C@H](C=C)c1ccc(N)cc1)C(=C)C: 0.0

### C8H15NO3 (±0.2 kcal/mol)

- C[C@@H]1COCCCO[C@@H]1/C=N\O: 0.1
- C[C@@H]1COCCCO[C@H]1/C=N\O: 0.7
- C[C@@H]1COCCCO[C@H]1/C=N/O: 0.1
- C[C@@H]1COCCCO[C@@H]1/C=N/O: 0.0

### C5H10O4S (±0.2 kcal/mol)

- COC[C@@H]1O[C@H]1S(C)(=O)=O: 0.0
- COC[C@@H]1O[C@@H]1S(C)(=O)=O: 2.3

### C6H6F3NO2 (±0.2 kcal/mol)

- N#CC/C=C/OCOC(F)(F)F: 0.3
- N#CC/C=C\OCOC(F)(F)F: 0.0

### C8H10O4 (±0.5 kcal/mol)

- C#C[C@@H]1COCC[C@@]1(O)C(=O)O: 27.3
- C=C[C@@H]1COC(=O)[C@H]1C(=O)OC: 0.0
- O=C(Cc1ccco1)CC(O)O: 7.3
- O=C(/C=C(\O)C(=O)O)CC1CC1: 7.6
- COc1oc(C(C)=O)cc1CO: 23.0
- C#CCC(=O)O[C@@H](C)CC(=O)O: 13.5
- O=C(O)[C@@H](CCO)c1ccco1: 0.0
- COC(=O)CC(=O)/C=C/[C@@H]1CO1: 35.4
- CC(=O)Oc1ccc(CCO)o1: 7.7
- O=C(/C=C/[C@@H](O)[C@@H]1CO1)[C@@H]1CO1: 70.4
- COCc1ccc(C(=O)OC)o1: 19.9
- O=C(O)C(=O)CC(=O)C1CCC1: 7.6